Reaction energies, calculated (gas phase, 298.15 K, machine-learned potential, ±2 kJ/mol)

reaction: type, heat of reaction (kJ/mol), Gibbs energy of reaction (kJ/mol)
- O=C(CS)NC[N+](=O)[O-] + C = CCS + O=CNC[N+](=O)[O-]: exchange of groups with methane, 41, 30
- O=C(CS)NC[N+](=O)[O-] + O = NC[N+](=O)[O-] + O=C(O)CS: hydrolysis of the C(=O)-N bond, 27, 18
- O=C(CS)NC[N+](=O)[O-] + C = CC(=O)NC[N+](=O)[O-] + CS: exchange of groups with methane, 13, 1
- O=C(CS)NC[N+](=O)[O-] + ClCl = O=C(NC[N+](=O)[O-])C(S)Cl + Cl: chlorination of a saturated carbon, -98, -96
- O=C(CS)NC[N+](=O)[O-] + 3 [H][H] = NCNC(=O)CS + 2 O: reduction of the nitro group with hydrogen, -445, -431
- O=C(CS)NC[N+](=O)[O-] + ClCl = O=C(CS)NC(Cl)[N+](=O)[O-] + Cl: chlorination of a saturated carbon, -97, -95
- NC(CC(F)F)N=O + C = CCC(N)N=O + FCF: exchange of groups with methane, 36, 29
- NC(CC(F)F)N=O + ClCl = NC(N=O)C(Cl)C(F)F + Cl: chlorination of a saturated carbon, -96, -93
- NC(CC(F)F)N=O + ClCl = NC(Cl)(CC(F)F)N=O + Cl: chlorination of a saturated carbon, -123, -118
- NC(CC(F)F)N=O + C = CC(F)F + CC(N)N=O: exchange of groups with methane, 4, -4
- C=CC1C(=O)NC1Cl + O = C=CC1C(=O)NC1O + Cl: exchange of chlorine for hydroxyl, -2, 2
- C=CC1C(=O)NC1Cl + [H][H] = CCC1C(=O)NC1Cl: hydrogenation of the C=C bond, -130, -93
- C=CC1C(=O)NC1Cl + Cl = CC(Cl)C1C(=O)NC1Cl: addition of hydrogen chloride to the C=C bond, -75, -28
- C=CC1C(=O)NC1Cl + O = CC(O)C1C(=O)NC1Cl: addition of water to the C=C bond, -59, -11
- C=CC1C(=O)NC1Cl + C = C=C + CC1C(=O)NC1Cl: exchange of groups with methane, 17, 13
- C=CC1C(=O)NC1Cl = C=CC1=CNC1=O + Cl: loss of hydrogen chloride, 107, 63
- C=CC1C(=O)NC1Cl + Br = CC(Br)C1C(=O)NC1Cl: addition of hydrogen bromide to the C=C bond, -84, -38
- C=CC1C(=O)NC1Cl + ClCl = C=CC1C(=O)NC1(Cl)Cl + Cl: chlorination of a saturated carbon, -112, -109
- O=C1CC(Br)N1 + Cl = O=C1CC(Cl)N1 + Br: exchange of bromine for chlorine, 6, 6
- O=C1CC(Br)N1 + ClCl = O=C1NC(Br)C1Cl + Cl: chlorination of a saturated carbon, -106, -104
- O=C1CC(Br)N1 = O=C1C=CN1 + Br: loss of hydrogen bromide, 138, 94
- O=C1CC(Br)N1 + N = NC1CC(=O)N1 + Br: exchange of bromine for amino, 0, 3
- O=C1CC(Br)N1 + ClCl = O=C1CC(Cl)(Br)N1 + Cl: chlorination of a saturated carbon, -111, -108
- NC1CCCC(Br)N1 + N = NC1CCCC(N)N1 + Br: exchange of bromine for amino, 31, 34
- NC1CCCC(Br)N1 + ClCl = NC1NC(Br)CCC1Cl + Cl: chlorination of a saturated carbon, -110, -107
- NC1CCCC(Br)N1 = NC1CCC=CN1 + Br: loss of hydrogen bromide, 81, 35
- NC1CCCC(Br)N1 + ClCl = NC1CCCC(Cl)(Br)N1 + Cl: chlorination of a saturated carbon, -115, -111
- NC1CCCC(Br)N1 + Cl = NC1CCCC(Cl)N1 + Br: exchange of bromine for chlorine, 11, 11
- CCNC(N)=S + ClCl = NC(=S)NCCCl + Cl: chlorination of a saturated carbon, -123, -123
- CCNC(N)=S + C = CC + CNC(N)=S: exchange of groups with methane, 19, 15
- CCNC(N)=S + ClCl = CC(Cl)NC(N)=S + Cl: chlorination of a saturated carbon, -137, -133
- OCCc1nnns1 + C = CCO + Cc1nnns1: exchange of groups with methane, 18, 5
- OCCc1nnns1 + C = CCc1nnns1 + CO: exchange of groups with methane, 31, 20
- OCCc1nnns1 + ClCl = OC(Cl)Cc1nnns1 + Cl: chlorination of a saturated carbon, -140, -136
- OCCc1nnns1 = O=CCc1nnns1 + [H][H]: loss of hydrogen from the alcohol, 82, 44
- OCCc1nnns1 + ClCl = OCC(Cl)c1nnns1 + Cl: chlorination of a saturated carbon, -112, -109
- OCCc1nnns1 = C=Cc1nnns1 + O: loss of water, 39, -9
- CN(C=O)C[N+](=O)[O-] + ClCl = O=CN(CCl)C[N+](=O)[O-] + Cl: chlorination of a saturated carbon, -118, -116
- CN(C=O)C[N+](=O)[O-] + OO = CN(C[N+](=O)[O-])C(=O)O + O: oxidation of the C(=O)-H group with hydrogen peroxide, -347, -341
- CN(C=O)C[N+](=O)[O-] + O = CNC[N+](=O)[O-] + O=CO: hydrolysis of the C(=O)-N bond, 18, 12
- CN(C=O)C[N+](=O)[O-] + 3 [H][H] = CN(C=O)CN + 2 O: reduction of the nitro group with hydrogen, -444, -430
- CN(C=O)C[N+](=O)[O-] + ClCl = CN(C=O)C(Cl)[N+](=O)[O-] + Cl: chlorination of a saturated carbon, -96, -92
- CCc1cnc(F)nc1 + ClCl = Fc1ncc(CCCl)cn1 + Cl: chlorination of a saturated carbon, -117, -114
- CCc1cnc(F)nc1 + ClCl = CCc1cnc(F)nc1Cl + Cl: chlorination of the aromatic ring, -129, -125
- CCc1cnc(F)nc1 + O[N+](=O)[O-] = CCc1cnc(F)nc1[N+](=O)[O-] + O: nitration of the aromatic ring with nitric acid, -103, -96
- CCc1cnc(F)nc1 + C = CC + Cc1cnc(F)nc1: exchange of groups with methane, 11, 6
- CCc1cnc(F)nc1 + ClCl = CC(Cl)c1cnc(F)nc1 + Cl: chlorination of a saturated carbon, -120, -116
- O=C(CS)OCO + O = O=C(O)CS + OCO: hydrolysis of the C(=O)-O bond, 15, 9
- O=C(CS)OCO + ClCl = O=C(OCO)C(S)Cl + Cl: chlorination of a saturated carbon, -104, -100
- O=C(CS)OCO + ClCl = O=C(CS)OC(O)Cl + Cl: chlorination of a saturated carbon, -124, -120
- O=C(CS)OCO = O=COC(=O)CS + [H][H]: loss of hydrogen from the alcohol, 63, 23
- O=C(CS)OCO + C = CCS + O=COCO: exchange of groups with methane, 31, 24
- O=C(CS)OCO + C = CC(=O)OCO + CS: exchange of groups with methane, 2, -8
- CC(=O)NC=CCCN + ClCl = CC(=O)NC=CC(Cl)CN + Cl: chlorination of a saturated carbon, -121, -122
- CC(=O)NC=CCCN + Cl = CC(=O)NC(Cl)CCCN: addition of hydrogen chloride to the C=C bond, -45, -2
- CC(=O)NC=CCCN + ClCl = CC(=O)NC=CCC(N)Cl + Cl: chlorination of a saturated carbon, -136, -137
- CC(=O)NC=CCCN + O = CC(=O)NC(O)CCCN: addition of water to the C=C bond, -42, 9
- CC(=O)NC=CCCN + Cl = CC(=O)NCC(Cl)CCN: addition of hydrogen chloride to the C=C bond, -47, -5
- CC(=O)NC=CCCN + [H][H] = CC(=O)NCCCCN: hydrogenation of the C=C bond, -98, -60
- CC(=O)NC=CCCN + Br = CC(=O)NCC(Br)CCN: addition of hydrogen bromide to the C=C bond, -56, -13
- CC(=O)NC=CCCN + O = CC(=O)NCC(O)CCN: addition of water to the C=C bond, -40, 7
- OB(O)C=CCCl + BrBr = OB(O)C(Br)C(Br)CCl: addition of bromine to the C=C bond, -113, -63
- OB(O)C=CCCl + [H][H] = OB(O)CCCCl: hydrogenation of the C=C bond, -119, -81
- OB(O)C=CCCl + ClCl = OB(O)C=CC(Cl)Cl + Cl: chlorination of a saturated carbon, -111, -108
- OB(O)C=CCCl + C = CC=CB(O)O + CCl: exchange of groups with methane, 11, 6
- OB(O)C=CCCl + Br = OB(O)CC(Br)CCl: addition of hydrogen bromide to the C=C bond, -73, -26
- OB(O)C=CCCl + Br = OB(O)C(Br)CCCl: addition of hydrogen bromide to the C=C bond, -73, -25
- OB(O)C=CCCl + C=CC=C = OB(O)C1CC=CCC1CCl: Diels-Alder reaction with 1,3-butadiene, -161, -95
- OB(O)C=CCCl + C = C=CB(O)O + CCCl: exchange of groups with methane, 18, 10